**Acidities, computed (gas phase, 298.15 K, ±3 kJ/mol)**

**CSC1OCCC(C(=O)c2nccc(NC=O)n2)S1**

ion formed	atom	deprotonation enthalpy (kJ/mol)
CSC1OCCC(C(=O)c2nccc([N-]C=O)n2)S1	N	1394.2
CSC1OCC[C-](C(=O)c2nccc(NC=O)n2)S1	C	1438.0

**CSCC(=O)NCn1ncnn1**

ion formed	atom	deprotonation enthalpy (kJ/mol)
CSCC(=O)[N-]Cn1ncnn1	N	1438.5
CS[CH-]C(=O)NCn1ncnn1	C	1472.6

**CSCC(=O)Nc1ocnc1NC(C)=O**

ion formed	atom	deprotonation enthalpy (kJ/mol)
CSCC(=O)[N-]c1ocnc1NC(C)=O	N	1382.0
CSCC(=O)Nc1ocnc1[N-]C(C)=O	N	1411.5
CS[CH-]C(=O)Nc1ocnc1NC(C)=O	C	1455.7
[CH2-]C(=O)Nc1ncoc1NC(=O)CSC	C	1488.0